# Effects of one substituent (calculated, gas phase, 298.15 K, machine-learned potential, ±2 kJ/mol)

## Bond dissociation enthalpy

substituent: molecule; product; bond dissociation enthalpy (kJ/mol)
formyl: COC(O)(CC=O)C(F)F; CO[C](O)C(F)F + [CH2]C=O; 342.0
carboxy: COC(O)(CC(=O)O)C(F)F; CO[C](O)C(F)F + [CH2]C(=O)O; 352.1
acetamido: COC(O)(CNC(C)=O)C(F)F; CO[C](O)C(F)F + [CH2]NC(C)=O; 354.5
cyanomethyl: COC(O)(CCC#N)C(F)F; CO[C](O)C(F)F + [CH2]CC#N; 373.1
H: COC(C)(O)C(F)F; CO[C](O)C(F)F + [CH3]; 373.4
methylsulfonyl: COC(O)(CS(C)(=O)=O)C(F)F; CO[C](O)C(F)F + [CH2]S(C)(=O)=O; 387.3

## Deprotonation enthalpy

substituent: molecule; product; deprotonation enthalpy (kJ/mol)
methylsulfonyl: C#CCC(N)CS(C)(=O)=O; C#CCC([NH-])CS(C)(=O)=O; 1552.1
hydroxymethyl: C#CCC(N)CCO; C#CCC([NH-])CCO; 1561.3
nitro: C#CCC(N)C[N+](=O)[O-]; C#CCC([NH-])C[N+](=O)[O-]; 1567.0
cyano: C#CCC(N)CC#N; C#CCC([NH-])CC#N; 1579.4
chloro: C#CCC(N)CCl; C#CCC([NH-])CCl; 1589.4
acetyl: C#CCC(N)CC(C)=O; C#CCC([NH-])CC(C)=O; 1595.8
trifluoromethyl: C#CCC(N)CC(F)(F)F; C#CCC([NH-])CC(F)(F)F; 1598.4
aminomethyl: C#CCC(N)CCN; C#CCC([NH-])CCN; 1599.7
methylthio: C#CCC(N)CSC; C#CCC([NH-])CSC; 1602.1
acetoxy: C#CCC(N)COC(C)=O; C#CCC([NH-])COC(C)=O; 1605.1
amino: C#CCC(N)CN; C#CCC([NH-])CN; 1607.3
methoxycarbonyl: C#CCC(N)CC(=O)OC; C#CCC([NH-])CC(=O)OC; 1610.2
phenyl: C#CCC(N)Cc1ccccc1; C#CCC([NH-])Cc1ccccc1; 1612.7
isopropyl: C#CCC(N)CC(C)C; C#CCC([NH-])CC(C)C; 1617.8
methoxy: C#CCC(N)COC; C#CCC([NH-])COC; 1622.0
ethyl: C#CCC(N)CCC; C#CCC([NH-])CCC; 1623.7
vinyl: C#CCC(N)CC=C; C#CCC([NH-])CC=C; 1626.3
methyl: C#CCC(N)CC; C#CCC([NH-])CC; 1631.5
dimethylamino: C#CCC(N)CN(C)C; C#CCC([NH-])CN(C)C; 1632.5
H: C#CCC(C)N; C#CCC(C)[NH-]; 1632.7

## Imine formation with methylamine with CN

substituent: molecule; product; reaction enthalpy (kJ/mol)
H: CC(=O)CC(=O)O; CN=C(C)CC(=O)O + O; -14.3
carbamoyl: NC(=O)CC(=O)CC(=O)O; CN=C(CC(N)=O)CC(=O)O + O; -12.7
cyclopropyl: O=C(O)CC(=O)CC1CC1; CN=C(CC(=O)O)CC1CC1 + O; -12.0
isopropyl: CC(C)CC(=O)CC(=O)O; CN=C(CC(=O)O)CC(C)C + O; -11.2
tert-butyl: CC(C)(C)CC(=O)CC(=O)O; CN=C(CC(=O)O)CC(C)(C)C + O; -11.2
ethyl: CCCC(=O)CC(=O)O; CCCC(CC(=O)O)=NC + O; -10.8
dihydroxyboryl: O=C(O)CC(=O)CB(O)O; CN=C(CB(O)O)CC(=O)O + O; -10.6
methyl: CCC(=O)CC(=O)O; CCC(CC(=O)O)=NC + O; -9.7
2-hydroxyethyl: O=C(O)CC(=O)CCCO; CN=C(CCCO)CC(=O)O + O; -9.5
2-thienyl: O=C(O)CC(=O)Cc1cccs1; CN=C(CC(=O)O)Cc1cccs1 + O; -8.7
dimethylamino: CN(C)CC(=O)CC(=O)O; CN=C(CC(=O)O)CN(C)C + O; -7.7
methoxycarbonyl: COC(=O)CC(=O)CC(=O)O; CN=C(CC(=O)O)CC(=O)OC + O; -7.6
acetoxy: CC(=O)OCC(=O)CC(=O)O; CN=C(COC(C)=O)CC(=O)O + O; -7.3
hydroxymethyl: O=C(O)CC(=O)CCO; CN=C(CCO)CC(=O)O + O; -5.4
4-(trifluoromethyl)phenyl: O=C(O)CC(=O)Cc1ccc(C(F)(F)F)cc1; CN=C(CC(=O)O)Cc1ccc(C(F)(F)F)cc1 + O; -5.2